## Proton affinities (calculated, gas phase, 298.15 K, ±2 kJ/mol)

### CC(C)C1CCCC(CN)O1

| ion formed | atom | proton affinity (kJ/mol) |
| --- | --- | --- |
| CC(C)C1CCCC(C[NH3+])O1 | N | 949.6 |
| CC(C)C1CCCC(CN)[OH+]1 | O | 913.1 |

### C[Si](C)(C)C=CC(=O)CS(C)(=O)=O

| ion formed | atom | proton affinity (kJ/mol) |
| --- | --- | --- |
| C[Si](C)(C)C=CC(=[OH+])CS(C)(=O)=O | O | 862.3 |